## Geometry and vibrations, calculated (isolated molecules, Å, at the energy minimum)

### C=CCCC(=O)/C=C\C(C)(C)C, C11H18O

Harmonic vibrations (cm^-1): 12, 50, 70, 86, 115, 122, 183, 217, 236, 236, 264, 279, 300, 337, 361, 370, 405, 414, 452, 564, 596, 643, 712, 745, 779, 810, 877, 936, 945, 951, 955, 967, 968, 995, 1011, 1024, 1054, 1061, 1066, 1108, 1130, 1226, 1240, 1249, 1261, 1292, 1314, 1328, 1330, 1393, 1395, 1398, 1424, 1458, 1460, 1462, 1483, 1491, 1494, 1499, 1508, 1517, 1533, 1659, 1695, 1747, 3020, 3024, 3030, 3034, 3049, 3058, 3096, 3098, 3099, 3101, 3111, 3118, 3135, 3144, 3152, 3155, 3157, 3235
Zero-point energy: 694.3 kJ/mol
Entropy at 298.15 K (vibrations below 60 cm^-1 counted as 60): 495.7 J/(mol K)
Rotational constants (GHz): 2.768, 0.331, 0.323

30
C=CCCC(=O)/C=C\C(C)(C)C C11H18O
H -0.1275 1.8312 -1.2513
O -1.1465 0.2310 0.0030
C 1.7950 0.7836 0.5028
C -2.8568 -4.4777 -1.3683
C 0.7814 2.4104 -1.1205
H -0.5650 2.0673 1.2696
H 3.3609 2.8274 -0.3306
H 2.8495 0.6729 0.7424
C 1.3649 2.2191 0.2823
H 1.6976 -1.2773 0.6464
H 1.5050 2.1141 -1.8810
H -2.3415 -1.9047 -1.2507
C -0.6792 -2.1045 0.0950
C -2.4663 -3.8031 -0.2882
H -0.4421 -2.5533 1.0653
C 0.3493 2.6485 1.3458
C -2.1352 -2.3442 -0.2746
H 2.3512 4.1465 0.2678
H 0.1059 3.7031 1.2060
H -2.9694 -3.9830 -2.3246
C 2.6111 3.0983 0.4142
H -3.0781 -5.5341 -1.3252
H -2.7689 -1.8194 0.4426
H -2.3638 -4.3322 0.6546
C -0.3105 -0.6371 0.1667
H 3.0592 2.9948 1.4037
H 0.5446 3.4648 -1.2724
H 0.7658 2.5281 2.3468
C 1.1210 -0.3794 0.4544
H -0.0116 -2.5908 -0.6220

### C=CC/C=C/S(C)(=O)=O, C6H10O2S

Harmonic vibrations (cm^-1): 46, 64, 92, 145, 205, 210, 235, 305, 320, 379, 426, 459, 508, 541, 680, 749, 787, 838, 913, 925, 947, 974, 987, 1002, 1026, 1044, 1140, 1175, 1226, 1256, 1320, 1323, 1352, 1358, 1376, 1454, 1462, 1463, 1476, 1685, 1698, 3026, 3061, 3063, 3144, 3154, 3165, 3168, 3177, 3195, 3239
Zero-point energy: 400.5 kJ/mol
Entropy at 298.15 K (vibrations below 60 cm^-1 counted as 60): 421.1 J/(mol K)
Rotational constants (GHz): 3.004, 0.659, 0.626

19
C=CC/C=C/S(C)(=O)=O C6H10O2S
H -3.0488 0.4752 0.4441
H 1.6072 0.8506 -3.0925
H -2.8887 -1.2701 0.0514
C 1.6897 1.0713 -0.3529
H 2.2660 -0.8733 -3.1852
C -2.9230 -0.5267 0.8431
H -3.7179 -0.7645 1.5467
H 2.4368 -0.9601 -0.7657
C -0.1843 -0.3319 0.5534
H 2.5514 1.3702 0.2508
C 2.0669 -0.0636 -1.2513
C 0.5604 0.7711 0.5877
S -1.4192 -0.5984 1.7668
O -1.2711 -1.9409 2.2476
O -1.4118 0.5047 2.6829
C 1.9731 -0.0288 -2.5788
H 0.3427 1.5037 1.3569
H 1.4217 1.9481 -0.9479
H -0.0510 -1.1365 -0.1573